# Tautomers (calculated, gas phase, 298.15 K, ±0.016 to 0.04 eV)

tautomer A	tautomer B	ΔH (A to B) (eV)	ΔG (A to B) (eV)	B at equilibrium (%)
CN(CO)c1c[nH]cn1	CN(CO)c1cnc[nH]1	0.158	0.171	<1
CN(COC(F)(F)F)C1=CNC(=C=NO)N1	CN(COC(F)(F)F)c1cnc(C=NO)[nH]1	-2.208	-2.155	>99
CN(COC(F)(F)F)c1c[nH]c(C=NO)n1	CN(COC(F)(F)F)c1cnc(C=NO)[nH]1	0.180	0.169	<1
CN(COC(F)(F)F)c1c[nH]c(CN=O)n1	CN(COC(F)(F)F)c1cnc(C=NO)[nH]1	-0.717	-0.691	>99
CN(COC(F)(F)F)C1=NC(=CNO)N=C1	CN(COC(F)(F)F)c1cnc(C=NO)[nH]1	-0.387	-0.406	>99
CN(COc1nnc[nH]1)c1cccc(C#N)c1	CN(COc1nc[nH]n1)c1cccc(C#N)c1	-0.184	-0.178	>99
CN(COc1ncn[nH]1)c1cccc(C#N)c1	CN(COc1nc[nH]n1)c1cccc(C#N)c1	0.068	0.076	5
CN(CS)c1nc(OC(F)(F)F)[nH]c(=NN)c1Nc1ccn[nH]1	CN(CS)c1nc(OC(F)(F)F)nc(NN)c1Nc1ccn[nH]1	-0.398	-0.419	>99
CN(CS)c1nc(OC(F)(F)F)nc(NN)c1Nc1cc[nH]n1	CN(CS)c1nc(OC(F)(F)F)nc(NN)c1Nc1ccn[nH]1	0.099	0.101	2
CN(CS)c1nc(OC(F)(F)F)nc(NN)c1N=c1cc[nH][nH]1	CN(CS)c1nc(OC(F)(F)F)nc(NN)c1Nc1ccn[nH]1	-0.495	-0.513	>99
CN(CS)c1nc(OC(F)(F)F)[nH]c(=NN)c1NC1=NN=CC1	CN(CS)c1nc(OC(F)(F)F)nc(NN)c1Nc1ccn[nH]1	-1.065	-1.062	>99
CN(C=[N+]([O-])O)C1CCCC1C(F)(F)F	CN(C[N+](=O)[O-])C1CCCC1C(F)(F)F	-0.648	-0.624	>99
CN(C=[N+]([O-])O)C1=C(C(F)F)CC(=O)C(OC(F)(F)F)=C1Br	CN(C[N+](=O)[O-])c1c(C(F)F)cc(O)c(OC(F)(F)F)c1Br	-1.387	-1.361	>99
CN(C[N+](=O)[O-])C1=C(C(F)F)CC(=O)C(OC(F)(F)F)=C1Br	CN(C[N+](=O)[O-])c1c(C(F)F)cc(O)c(OC(F)(F)F)c1Br	-0.876	-0.830	>99
CN(C=[N+]([O-])O)c1c(C(F)F)cc(O)c(OC(F)(F)F)c1Br	CN(C[N+](=O)[O-])c1c(C(F)F)cc(O)c(OC(F)(F)F)c1Br	-0.548	-0.549	>99
CN(Cc1nnn[nH]1)C(=O)Oc1cccc2c1NCOC2	CN(Cc1nn[nH]n1)C(=O)Oc1cccc2c1NCOC2	0.223	0.180	<1
CN(N)c1cc[nH]n1	CN(N)c1ccn[nH]1	0.038	0.054	11
CN(NCC1C=NSC1=O)c1cc(S(C)(=O)=O)cc(Cl)n1	CN(NCc1cnsc1O)c1cc(S(C)(=O)=O)cc(Cl)n1	-0.113	-0.125	>99
CN(NCc1c[nH]sc1=O)c1cc(S(C)(=O)=O)cc(Cl)n1	CN(NCc1cnsc1O)c1cc(S(C)(=O)=O)cc(Cl)n1	-0.105	-0.064	92
CN(O)C1(O)NC(P(C)C)Cc2cn[nH]c21	CN(O)C1(O)NC(P(C)C)Cc2c[nH]nc21	-0.056	-0.032	78
CN(O)c1cc(N(C)c2cccc(C(F)(F)F)c2)cn1C(=N)O	CN(O)c1cc(N(C)c2cccc(C(F)(F)F)c2)cn1C(N)=O	-0.657	-0.634	>99
CN(OC=NO)c1ccc(C(O)=Nc2nnno2)o1	CN(OC=NO)c1ccc(C(=O)Nc2nnno2)o1	-0.158	-0.116	99
CN(OCN=O)c1ccc(C(=O)N=c2nn[nH]o2)o1	CN(OC=NO)c1ccc(C(=O)Nc2nnno2)o1	-2.224	-2.154	>99
CN(OC=NO)c1ccc(C(=O)N=c2[nH]nno2)o1	CN(OC=NO)c1ccc(C(=O)Nc2nnno2)o1	-0.340	-0.279	>99
CN(OC=NO)c1ccc(C(=O)N=c2nn[nH]o2)o1	CN(OC=NO)c1ccc(C(=O)Nc2nnno2)o1	-1.527	-1.461	>99